Computed bonds broken and formed (gas phase, 298.15 K, bond dissociation enthalpies in kJ/mol, machine-learned potential, ±2 kJ/mol)

CSc1ccc(Cc2conn2)[nH]1 + ammonia (N) → CSc1ccc(N)[nH]1 + Cc1conn1; broken C-C in CSc1ccc(Cc2conn2)[nH]1 422.6, N-H in ammonia (N) 448.6; formed C-N in CSc1ccc(N)[nH]1 452.4, C-H in Cc1conn1 386.2; ΔH 871.2 - 838.6 = 32.6 kJ/mol

CSc1cnccc1CN + chloromethane (CCl) → CSc1cnccc1C + NCCl; broken C-C in CSc1cnccc1CN 395.0, C-Cl in chloromethane (CCl) 349.7; formed C-C in CSc1cnccc1C 428.4, C-Cl in NCCl 342.8; ΔH 744.7 - 771.2 = -26.5 kJ/mol

N=CC[N+](=O)[O-] + hydrogen bromide (Br) → N=CCBr + O=[NH+][O-]; broken C-N in N=CC[N+](=O)[O-] 201.4, Br-H in hydrogen bromide (Br) 364.7; formed C-Br in N=CCBr 248.0, N-H in O=[NH+][O-] 294.5; ΔH 566.1 - 542.5 = 23.6 kJ/mol

CC(C)c1ccc(S)[nH]1 + hydrogen chloride (Cl) → CC(C)c1cc(Cl)c(S)[nH]1 + hydrogen ([H][H]); broken C-H in CC(C)c1ccc(S)[nH]1 501.0, Cl-H in hydrogen chloride (Cl) 431.1; formed C-Cl in CC(C)c1cc(Cl)c(S)[nH]1 427.5, H-H in hydrogen ([H][H]) 435.4; ΔH 932.1 - 862.9 = 69.2 kJ/mol

O=C(O)C(COC(F)(F)F)=NO + methane (C) → COCC(=NO)C(=O)O + fluoroform (FC(F)F); broken O-C in O=C(O)C(COC(F)(F)F)=NO 433.0, C-H in methane (C) 438.0; formed O-C in COCC(=NO)C(=O)O 357.1, C-H in fluoroform (FC(F)F) 446.1; ΔH 871.0 - 803.2 = 67.8 kJ/mol